Effects of one substituent (calculated, gas phase, 298.15 K, ±0.6 kcal/mol)

Bond dissociation enthalpy:

| substituent | molecule | product | bond dissociation enthalpy (kcal/mol) |
| --- | --- | --- | --- |
| carbamoyl | NC(=O)N1CCC(C(F)(F)F)CC1=O | NC(=O)N1CC[C](C(F)(F)F)CC1=O + [H] | 98.2 |
| acetyl | CC(=O)N1CCC(C(F)(F)F)CC1=O | CC(=O)N1CC[C](C(F)(F)F)CC1=O + [H] | 98.2 |
| isopropyl | CC(C)N1CCC(C(F)(F)F)CC1=O | CC(C)N1CC[C](C(F)(F)F)CC1=O + [H] | 98.9 |
| dimethylamino | CN(C)N1CCC(C(F)(F)F)CC1=O | CN(C)N1CC[C](C(F)(F)F)CC1=O + [H] | 99.9 |
| cyano | N#CN1CCC(C(F)(F)F)CC1=O | N#CN1CC[C](C(F)(F)F)CC1=O + [H] | 100.1 |

| substituent | molecule | product | bond dissociation enthalpy (kcal/mol) |
| --- | --- | --- | --- |
| carbamoyl | CC(C)(C)CNS(=O)(=O)c1cccc(C(N)=O)c1 | CC(C)(C)CNS(=O)(=O)c1[c]c(C(N)=O)ccc1 + [H] | 112.6 |
| cyclopropyl | CC(C)(C)CNS(=O)(=O)c1cccc(C2CC2)c1 | CC(C)(C)CNS(=O)(=O)c1[c]c(C2CC2)ccc1 + [H] | 113.5 |
| ethyl | CCc1cccc(S(=O)(=O)NCC(C)(C)C)c1 | CCc1[c]c(S(=O)(=O)NCC(C)(C)C)ccc1 + [H] | 113.9 |
| cyano | CC(C)(C)CNS(=O)(=O)c1cccc(C#N)c1 | CC(C)(C)CNS(=O)(=O)c1[c]c(C#N)ccc1 + [H] | 115.8 |
| nitro | CC(C)(C)CNS(=O)(=O)c1cccc([N+](=O)[O-])c1 | CC(C)(C)CNS(=O)(=O)c1[c]c([N+](=O)[O-])ccc1 + [H] | 116.5 |

Imine formation with methylamine with CN:

| substituent | molecule | product | reaction enthalpy (kcal/mol) |
| --- | --- | --- | --- |
| carboxy | O=C(O)CC(=O)c1cccc(-c2ccccc2)c1 | CN=C(CC(=O)O)c1cccc(-c2ccccc2)c1 + O | -2.1 |
| mercapto | O=C(CS)c1cccc(-c2ccccc2)c1 | CN=C(CS)c1cccc(-c2ccccc2)c1 + O | -0.2 |
| methoxy | COCC(=O)c1cccc(-c2ccccc2)c1 | CN=C(COC)c1cccc(-c2ccccc2)c1 + O | -0.1 |
| methylthio | CSCC(=O)c1cccc(-c2ccccc2)c1 | CN=C(CSC)c1cccc(-c2ccccc2)c1 + O | 1.1 |
| ethyl | CCCC(=O)c1cccc(-c2ccccc2)c1 | CCCC(=NC)c1cccc(-c2ccccc2)c1 + O | 1.3 |